Proton affinities of C#CC(N)(C#N)CO, calculated (gas phase, 298.15 K, machine-learned potential, ±0.02 eV)

ion formed	atom	proton affinity (eV)
C#CC([NH3+])(C#N)CO	N	8.886
C#CC(N)(C#[NH+])CO	N	8.268